Bond lengths and angles, calculated (isolated molecules, atoms numbered as in the SMILES, hydrogens last)

C[C@H]1N[C@@H](C(F)(F)F)C[C@](N)(/C=N/c2csnn2)[C@H]1[N+](=O)[O-]

bond	length (Å)
C1-C2	1.518
C2-N3	1.452
N3-C4	1.451
C4-C5	1.515
C5-F6	1.339
C5-F7	1.340
C5-F8	1.330
C4-C9	1.527
C9-C10	1.534
C10-N11	1.457
C10-C12	1.512
C12=N13	1.274
N13-C14	1.400
C14:C15	1.372
C15:S16	1.681
S16:N17	1.689
N17:N18	1.282
C10-C19	1.546
C19-N20	1.494
N20=O21	1.228
N20-O22	1.220
C19-C2	1.544
N18:C14	1.370

angle	value (degrees)
C1-C2-N3	110.1
C1-C2-C19	111.8
N3-C2-C19	114.1
C2-N3-C4	111.3
N3-C4-C5	108.8
N3-C4-C9	113.2
C5-C4-C9	111.0
C4-C5-F6	110.9
C4-C5-F7	111.2
C4-C5-F8	112.1
F6-C5-F7	107.3
F6-C5-F8	107.5
F7-C5-F8	107.5
C4-C9-C10	111.0

C[C@H]1N[C@H](/C=C\c2cccc(B(O)O)c2)C[C@@H](O)[C@H]1CO

bond	length (Å)
C1-C2	1.517
C2-N3	1.459
N3-C4	1.459
C4-C5	1.521
C5=C6	1.339
C6-C7	1.477
C7:C8	1.397
C8:C9	1.389
C9:C10	1.390
C10:C11	1.399
C11-B12	1.566
B12-O13	1.366
B12-O14	1.361
C11:C15	1.399
C4-C16	1.532
C16-C17	1.517
C17-O18	1.422
C17-C19	1.530
C19-C20	1.522
C20-O21	1.430
C19-C2	1.535
C15:C7	1.396

angle	value (degrees)
C1-C2-N3	108.9
C1-C2-C19	113.8
N3-C2-C19	108.0
C2-N3-C4	114.2
N3-C4-C5	116.9
N3-C4-C16	107.2
C5-C4-C16	109.5
C4-C5-C6	129.6
C5-C6-C7	127.6
C6-C7-C8	119.9
C6-C7-C15	121.5
C8-C7-C15	118.5
C7-C8-C9	120.6
C8-C9-C10	119.9

C[C@H]1N[C@](/C=C\n2ncnn2)(NS(=O)(=O)c2ncncc2F)CO1

bond	length (Å)
C1-C2	1.502
C2-N3	1.452
N3-C4	1.461
C4-C5	1.510
C5=C6	1.332
C6-N7	1.410
N7:N8	1.328
N8:C9	1.323
C9:N10	1.350
N10:N11	1.306
C4-N12	1.464
N12-S13	1.620
S13=O14	1.424
S13=O15	1.424
S13-C16	1.792
C16:N17	1.330
N17:C18	1.328
C18:N19	1.334
N19:C20	1.329
C20:C21	1.388
C21-F22	1.325
C4-C23	1.570
C23-O24	1.413
O24-C2	1.424
N11:N7	1.328
C21:C16	1.386

angle	value (degrees)
C1-C2-N3	113.2
C1-C2-O24	110.1
N3-C2-O24	105.0
C2-N3-C4	104.4
N3-C4-C5	109.6
N3-C4-N12	106.9
N3-C4-C23	103.6
C5-C4-N12	113.1
C5-C4-C23	114.7
N12-C4-C23	108.3
C4-C5-C6	129.0
C5-C6-N7	126.2
C6-N7-N8	121.4
C6-N7-N11	125.1

C[C@H]1N[C@@](/C=C/n2ncnn2)(NS(=O)(=O)c2ncncc2F)CO1

bond	length (Å)
C1-C2	1.503
C2-N3	1.464
N3-C4	1.457
C4-C5	1.497
C5=C6	1.328
C6-N7	1.406
N7:N8	1.327
N8:C9	1.323
C9:N10	1.351
N10:N11	1.306
C4-N12	1.480
N12-S13	1.608
S13=O14	1.424
S13=O15	1.421
S13-C16	1.794
C16:N17	1.328
N17:C18	1.335
C18:N19	1.328
N19:C20	1.333
C20:C21	1.383
C21-F22	1.324
C4-C23	1.542
C23-O24	1.412
O24-C2	1.426
N11:N7	1.328
C21:C16	1.387

angle	value (degrees)
C1-C2-N3	113.4
C1-C2-O24	110.3
N3-C2-O24	105.8
C2-N3-C4	107.3
N3-C4-C5	114.3
N3-C4-N12	112.1
N3-C4-C23	100.8
C5-C4-N12	110.9
C5-C4-C23	112.4
N12-C4-C23	105.6
C4-C5-C6	121.2
C5-C6-N7	122.2
C6-N7-N8	125.0
C6-N7-N11	121.1